A relaxed molecule: computed positions (Å); atoms in the order of the SMILES, hydrogens last

C#CC/C=C\c1cccs1

18
C#CC/C=C\c1cccs1
C 2.913 -0.120 3.509
C 2.117 -0.213 2.609
C 1.154 -0.304 1.515
C 0.996 0.999 0.775
C 0.192 1.213 -0.277
C -0.703 0.294 -0.954
C -1.475 0.618 -2.048
C -2.262 -0.459 -2.523
C -2.085 -1.595 -1.786
S -0.963 -1.359 -0.519
H 3.613 -0.046 4.303
H 0.190 -0.627 1.918
H 1.473 -1.092 0.827
H 1.593 1.828 1.131
H 0.190 2.208 -0.706
H -1.465 1.604 -2.486
H -2.928 -0.396 -3.370
H -2.551 -2.556 -1.920